Calculated bond lengths and angles (gas phase, atoms numbered as in the SMILES, hydrogens last)

N#CC/C=C/C=C/C=C\OC(F)(F)F

{"bond": "N1#C2", "length_angstrom": 1.156}
{"bond": "C2-C3", "length_angstrom": 1.462}
{"bond": "C3-C4", "length_angstrom": 1.503}
{"bond": "C4=C5", "length_angstrom": 1.339}
{"bond": "C5-C6", "length_angstrom": 1.447}
{"bond": "C6=C7", "length_angstrom": 1.347}
{"bond": "C7-C8", "length_angstrom": 1.445}
{"bond": "C8=C9", "length_angstrom": 1.334}
{"bond": "C9-O10", "length_angstrom": 1.386}
{"bond": "O10-C11", "length_angstrom": 1.347}
{"bond": "C11-F12", "length_angstrom": 1.334}
{"bond": "C11-F13", "length_angstrom": 1.316}
{"bond": "C11-F14", "length_angstrom": 1.334}

{"angle": "N1-C2-C3", "value_degrees": 179.1}
{"angle": "C2-C3-C4", "value_degrees": 113.3}
{"angle": "C3-C4-C5", "value_degrees": 125.3}
{"angle": "C4-C5-C6", "value_degrees": 123.1}
{"angle": "C5-C6-C7", "value_degrees": 123.2}
{"angle": "C6-C7-C8", "value_degrees": 122.9}
{"angle": "C7-C8-C9", "value_degrees": 124.7}
{"angle": "C8-C9-O10", "value_degrees": 119.7}
{"angle": "C9-O10-C11", "value_degrees": 115.7}
{"angle": "O10-C11-F12", "value_degrees": 112.1}
{"angle": "O10-C11-F13", "value_degrees": 108.0}
{"angle": "O10-C11-F14", "value_degrees": 112.2}
{"angle": "F12-C11-F13", "value_degrees": 108.8}
{"angle": "F12-C11-F14", "value_degrees": 106.9}

N#CC/C=C/C=C\C=C/OC(F)(F)F

{"bond": "N1#C2", "length_angstrom": 1.156}
{"bond": "C2-C3", "length_angstrom": 1.462}
{"bond": "C3-C4", "length_angstrom": 1.503}
{"bond": "C4=C5", "length_angstrom": 1.339}
{"bond": "C5-C6", "length_angstrom": 1.449}
{"bond": "C6=C7", "length_angstrom": 1.349}
{"bond": "C7-C8", "length_angstrom": 1.448}
{"bond": "C8=C9", "length_angstrom": 1.335}
{"bond": "C9-O10", "length_angstrom": 1.385}
{"bond": "O10-C11", "length_angstrom": 1.347}
{"bond": "C11-F12", "length_angstrom": 1.333}
{"bond": "C11-F13", "length_angstrom": 1.317}
{"bond": "C11-F14", "length_angstrom": 1.333}

{"angle": "N1-C2-C3", "value_degrees": 178.5}
{"angle": "C2-C3-C4", "value_degrees": 113.1}
{"angle": "C3-C4-C5", "value_degrees": 125.2}
{"angle": "C4-C5-C6", "value_degrees": 122.5}
{"angle": "C5-C6-C7", "value_degrees": 125.9}
{"angle": "C6-C7-C8", "value_degrees": 125.4}
{"angle": "C7-C8-C9", "value_degrees": 124.0}
{"angle": "C8-C9-O10", "value_degrees": 119.9}
{"angle": "C9-O10-C11", "value_degrees": 115.7}
{"angle": "O10-C11-F12", "value_degrees": 112.2}
{"angle": "O10-C11-F13", "value_degrees": 107.9}
{"angle": "O10-C11-F14", "value_degrees": 112.2}
{"angle": "F12-C11-F13", "value_degrees": 108.8}
{"angle": "F12-C11-F14", "value_degrees": 106.9}

N#CC/C=C/C=C\C=C\OC(F)(F)F

{"bond": "N1#C2", "length_angstrom": 1.156}
{"bond": "C2-C3", "length_angstrom": 1.462}
{"bond": "C3-C4", "length_angstrom": 1.503}
{"bond": "C4=C5", "length_angstrom": 1.339}
{"bond": "C5-C6", "length_angstrom": 1.449}
{"bond": "C6=C7", "length_angstrom": 1.349}
{"bond": "C7-C8", "length_angstrom": 1.447}
{"bond": "C8=C9", "length_angstrom": 1.333}
{"bond": "C9-O10", "length_angstrom": 1.383}
{"bond": "O10-C11", "length_angstrom": 1.348}
{"bond": "C11-F12", "length_angstrom": 1.315}
{"bond": "C11-F13", "length_angstrom": 1.334}
{"bond": "C11-F14", "length_angstrom": 1.334}

{"angle": "N1-C2-C3", "value_degrees": 178.5}
{"angle": "C2-C3-C4", "value_degrees": 113.1}
{"angle": "C3-C4-C5", "value_degrees": 125.1}
{"angle": "C4-C5-C6", "value_degrees": 122.7}
{"angle": "C5-C6-C7", "value_degrees": 125.6}
{"angle": "C6-C7-C8", "value_degrees": 126.0}
{"angle": "C7-C8-C9", "value_degrees": 120.9}
{"angle": "C8-C9-O10", "value_degrees": 119.6}
{"angle": "C9-O10-C11", "value_degrees": 115.6}
{"angle": "O10-C11-F12", "value_degrees": 108.0}
{"angle": "O10-C11-F13", "value_degrees": 112.1}
{"angle": "O10-C11-F14", "value_degrees": 112.1}
{"angle": "F12-C11-F13", "value_degrees": 108.8}
{"angle": "F12-C11-F14", "value_degrees": 108.8}